Conformers of N[C@@](O)([SiH3])CS, calculated (gas phase, atoms numbered as in the SMILES, hydrogens last, ±0.4 kJ/mol)

conformer  shape                                                                    ΔE (kJ/mol)
1          H7-N1-C2-O3 -51°; N1-C2-O3-H9 -58°; N1-C2-C5-S6 65°; C2-C5-S6-H15 82°    0.0
2          H7-N1-C2-O3 -171°; N1-C2-O3-H9 -72°; N1-C2-C5-S6 66°; C2-C5-S6-H15 -56°  3.5
3          H7-N1-C2-O3 -59°; N1-C2-O3-H9 175°; N1-C2-C5-S6 179°; C2-C5-S6-H15 -78°  5.7
4          H7-N1-C2-O3 165°; N1-C2-O3-H9 -37°; N1-C2-C5-S6 -59°; C2-C5-S6-H15 -69°  8.2
5          H7-N1-C2-O3 -66°; N1-C2-O3-H9 -43°; N1-C2-C5-S6 -61°; C2-C5-S6-H15 83°   11.8